## Bonds broken and formed, calculated (gas phase, 298.15 K, bond dissociation enthalpies in kJ/mol, ±3 kJ/mol)

O=C(O)OCc1ccc(C(F)(F)F)cc1 + C -> COC(=O)O + Cc1ccc(C(F)(F)F)cc1: ΔH 13.5 kJ/mol
  broken: O-C in O=C(O)OCc1ccc(C(F)(F)F)cc1 320.6, C-H in C 438.0
  formed: O-C in COC(=O)O 369.3, C-H in Cc1ccc(C(F)(F)F)cc1 375.8